## Tautomeric equilibria, calculated (gas phase, 298.15 K, machine-learned potential, ±2 kJ/mol)

tautomer A,tautomer B,ΔH (A to B) (kJ/mol),ΔG (A to B) (kJ/mol)
CS(=O)(=O)c1ncc(F)[nH]1,CS(=O)(=O)c1nc(F)c[nH]1,-16.9,-16.5
CC(C)C1CCC(O)=C(Cl)C1,CC(C)C1CCC(=O)C(Cl)C1,-20.1,-20.5
CC(C)C1CC=C(O)C(Cl)C1,CC(C)C1CCC(=O)C(Cl)C1,-32.4,-33.0
N=CC(O)OCN,NCOC(=O)CN,-90.4,-93.3
NC=C(O)OCN,NCOC(=O)CN,-108.5,-110.9
C=C(O)OC1CCCC(OC(C)=O)C1,CC(=O)OC1CCCC(OC(C)=O)C1,-111.0,-113.9
C=C(O)OC1CCCC(OC(=C)O)C1,CC(=O)OC1CCCC(OC(C)=O)C1,-227.5,-232.7